**Calculated proton affinities of CSC1CCCC(C#N)N1 (gas phase, 298.15 K, machine-learned potential, ±2 kJ/mol)**

ion formed: atom; proton affinity (kJ/mol)
CSC1CCCC(C#N)[NH2+]1: N; 897.1
CSC1CCCC(C#[NH+])N1: N; 798.8